**Geometry and vibrations of N#CCCSSCOc1ccccc1, C10H11NOS2, computed (isolated molecules, Å, at the energy minimum)**

Harmonic vibrations (cm^-1): 27, 60, 70, 80, 81, 125, 156, 167, 204, 249, 276, 340, 376, 402, 419, 423, 489, 506, 527, 575, 622, 690, 708, 741, 762, 782, 799, 847, 921, 942, 960, 986, 991, 1007, 1018, 1041, 1053, 1058, 1093, 1174, 1181, 1182, 1234, 1250, 1288, 1312, 1318, 1341, 1348, 1357, 1465, 1469, 1480, 1488, 1530, 1637, 1643, 2295, 3058, 3059, 3067, 3112, 3144, 3144, 3186, 3195, 3200, 3207, 3216
Zero-point energy: 5.217 eV
Entropy at 298.15 K (vibrations below 60 cm^-1 counted as 60): 500.8 J/(mol K)
Rotational constants (GHz): 0.642, 0.540, 0.364

25
C10H11NOS2
N 0.503 1.267 3.559
C 1.101 0.657 2.779
C 1.840 -0.094 1.764
C 1.785 0.610 0.413
S 2.675 -0.299 -0.878
S 1.768 -2.118 -0.950
C 0.430 -1.922 -2.180
O -0.859 -1.886 -1.622
C -1.183 -0.725 -0.953
C -1.249 0.494 -1.621
C -1.611 1.636 -0.917
C -1.911 1.562 0.441
C -1.856 0.335 1.094
C -1.489 -0.812 0.399
H 1.395 -1.086 1.677
H 2.872 -0.217 2.092
H 2.296 1.573 0.456
H 0.757 0.781 0.104
H 0.458 -2.809 -2.806
H 0.665 -1.032 -2.764
H -1.030 0.544 -2.679
H -1.664 2.585 -1.431
H -2.182 2.453 0.987
H -2.078 0.276 2.150
H -1.434 -1.776 0.885